**Enthalpies of isomers (calculated, gas phase, 298.15 K, from a machine-learned potential, ±0.9 kJ/mol)**

**C7H11NO2**

isomer: enthalpy above the lowest of these (kJ/mol)
C=C/C=C/C(=O)OCCN: 0.0
C=C/C=C\C(=O)OCCN: 5.2

**C9H13FO**

C=C[C@H](F)C[C@@H](C=C)C(C)=O: 0.0
C=C[C@H](F)C[C@H](C=C)C(C)=O: 4.6

**C8H8ClNO2**

O=C(CCCl)/N=C/c1ccco1: 0.0
O=C(CCCl)/N=C\c1ccco1: 3.7

**C9H9FO2**

O/C=C(\O)Cc1ccc(F)cc1: 0.0
O/C=C(/O)Cc1ccc(F)cc1: 18.5